**Conformers (computed, isolated molecules, atoms numbered as in the SMILES, hydrogens last, ±0.4 kJ/mol)**

CC(=O)Nc1cccc([N+](=O)[O-])n1

conformer	shape	energy above the lowest (kJ/mol)
1	C1-C2-N4-C5 -178°; C2-N4-C5-C6 -1°; C8-C9-N10-O11 180°	0.00
2	C1-C2-N4-C5 0°; C2-N4-C5-C6 179°; C8-C9-N10-O11 0°	15.05
3	C1-C2-N4-C5 1°; C2-N4-C5-C6 -1°; C8-C9-N10-O11 179°	24.28

CC(=O)Oc1cccc(C(C)(C)C)n1

conformer	shape	energy above the lowest (kJ/mol)
1	C1-C2-O4-C5 172°; C2-O4-C5-C6 110°; C8-C9-C10-C11 -119°	0.00
2	C1-C2-O4-C5 -178°; C2-O4-C5-C6 -74°; C8-C9-C10-C11 -119°	0.88
3	C1-C2-O4-C5 -172°; C2-O4-C5-C6 -106°; C8-C9-C10-C11 -179°	4.10
4	C1-C2-O4-C5 28°; C2-O4-C5-C6 -142°; C8-C9-C10-C11 -3°	11.01

CC(=O)Oc1cccc(C(C)=O)n1

conformer	shape	energy above the lowest (kJ/mol)
1	C1-C2-O4-C5 177°; C2-O4-C5-C6 82°; C8-C9-C10-C11 -180°	0.00
2	C1-C2-O4-C5 -23°; C2-O4-C5-C6 138°; C8-C9-C10-C11 179°	12.56
3	C1-C2-O4-C5 -174°; C2-O4-C5-C6 -84°; C8-C9-C10-C11 5°	22.60